Reaction thermochemistry (calculated, gas phase, 298.15 K, from a machine-learned potential, ±2 kJ/mol)

reaction: reaction enthalpy (kJ/mol) | Gibbs energy of reaction (kJ/mol)
O=CCCC(O)F → O=CC=CC(O)F + [H][H]: 133.9 | 93.8
COC(O)C=CC(O)F → O=CC=CC(O)F + CO: 40.3 | -13.0
CC=CC=O + OCF → O=CC=CC(O)F + C: -14.9 | -6.6
N#CC(O)C=CC(O)F → O=CC=CC(O)F + C#N: 42.1 | -4.0
O=CC(O)CC(O)F → O=CC=CC(O)F + O: 58.6 | 7.6
ON=CC=CC(O)F + O → O=CC=CC(O)F + NO: 62.0 | 56.5
OC(O)C=CC(O)F → O=CC=CC(O)F + O: 21.7 | -31.6
O=C(O)C=CC(O)F + O → O=CC=CC(O)F + OO: 364.1 | 358.1